Calculated vibrations (gas phase, harmonic)

C[C@H]1C[C@@H](C(F)(F)[N+](=O)[O-])CS1, C6H9F2NO2S:

Vibrational wavenumbers, cm⁻¹: 42, 47, 78, 103, 124, 225, 250, 266, 273, 293, 365, 387, 427, 469, 475, 564, 592, 654, 709, 754, 816, 862, 885, 924, 941, 975, 1036, 1059, 1086, 1115, 1136, 1166, 1210, 1249, 1267, 1299, 1306, 1321, 1358, 1386, 1391, 1405, 1419, 1487, 1497, 1506, 1510, 1642, 3037, 3044, 3055, 3076, 3085, 3104, 3115, 3128, 3140
Zero-point energy: 414 kJ/mol
Entropy at 298.15 K (vibrations below 60 cm^-1 counted as 60): 453.7 J/(mol K)
Rotational constants (GHz): 1.456, 0.527, 0.458

CP(C)CCB(O)O, C4H12BO2P:

Vibrational wavenumbers, cm⁻¹: 41, 70, 115, 162, 185, 202, 209, 249, 283, 291, 407, 444, 562, 620, 655, 710, 720, 732, 742, 814, 824, 857, 912, 945, 968, 1023, 1049, 1104, 1114, 1174, 1280, 1301, 1318, 1333, 1404, 1429, 1461, 1465, 1470, 1472, 1477, 1482, 3010, 3014, 3026, 3028, 3064, 3074, 3115, 3116, 3131, 3131, 3681, 3848
Zero-point energy: 439 kJ/mol
Entropy at 298.15 K (vibrations below 60 cm^-1 counted as 60): 422.9 J/(mol K)
Rotational constants (GHz): 3.333, 0.819, 0.795

COC(=O)c1cc(N)n[nH]1, C5H7N3O2:

Vibrational wavenumbers, cm⁻¹: 81, 99, 122, 152, 196, 238, 310, 342, 370, 387, 520, 524, 647, 667, 716, 754, 782, 816, 824, 986, 998, 1054, 1099, 1155, 1186, 1210, 1224, 1272, 1355, 1443, 1482, 1497, 1508, 1515, 1546, 1612, 1658, 1776, 3068, 3152, 3185, 3280, 3559, 3661, 3677
Zero-point energy: 345 kJ/mol
Entropy at 298.15 K (vibrations below 60 cm^-1 counted as 60): 400.6 J/(mol K)
Rotational constants (GHz): 3.870, 0.748, 0.630

C=CC(=O)OC[SiH3], C4H8O2Si:

Vibrational wavenumbers, cm⁻¹: 43, 85, 116, 134, 207, 241, 308, 446, 510, 526, 625, 665, 774, 822, 867, 920, 940, 960, 968, 990, 1013, 1031, 1086, 1219, 1248, 1306, 1338, 1445, 1481, 1683, 1788, 2259, 2269, 2272, 3050, 3098, 3161, 3210, 3261
Zero-point energy: 289 kJ/mol
Entropy at 298.15 K (vibrations below 60 cm^-1 counted as 60): 387.1 J/(mol K)
Rotational constants (GHz): 7.245, 0.914, 0.823

C/N=C(/CCl)CCc1ccccc1, C11H14ClN:

Vibrational wavenumbers, cm⁻¹: 32, 38, 51, 75, 105, 145, 160, 189, 303, 316, 335, 356, 403, 411, 498, 527, 558, 629, 682, 712, 734, 765, 777, 781, 860, 882, 927, 959, 979, 988, 1006, 1011, 1019, 1050, 1060, 1103, 1117, 1137, 1159, 1174, 1199, 1202, 1229, 1234, 1267, 1303, 1333, 1355, 1369, 1381, 1436, 1476, 1484, 1489, 1499, 1504, 1519, 1534, 1632, 1654, 1718, 3024, 3049, 3060, 3089, 3094, 3096, 3110, 3117, 3168, 3172, 3177, 3188, 3197, 3209
Zero-point energy: 596 kJ/mol
Entropy at 298.15 K (vibrations below 60 cm^-1 counted as 60): 478.9 J/(mol K)
Rotational constants (GHz): 0.893, 0.503, 0.403

C=C[C@H](OC)S/C=C\Oc1ccccc1, C12H14O2S:

Vibrational wavenumbers, cm⁻¹: 10, 27, 40, 50, 81, 115, 121, 153, 181, 213, 230, 267, 281, 385, 412, 420, 442, 483, 507, 542, 567, 621, 624, 676, 702, 720, 754, 769, 804, 839, 884, 896, 914, 951, 958, 981, 989, 999, 1017, 1020, 1043, 1078, 1100, 1117, 1161, 1171, 1186, 1187, 1231, 1232, 1271, 1282, 1320, 1324, 1353, 1365, 1370, 1446, 1478, 1492, 1497, 1519, 1530, 1639, 1647, 1686, 1687, 2993, 3013, 3086, 3151, 3159, 3183, 3185, 3185, 3193, 3204, 3209, 3211, 3214, 3256
Zero-point energy: 612 kJ/mol
Entropy at 298.15 K (vibrations below 60 cm^-1 counted as 60): 525.7 J/(mol K)
Rotational constants (GHz): 1.399, 0.204, 0.199